Proton affinities (computed, isolated molecules, 298.15 K, ±2 kJ/mol)

**CSc1ccc(C(C)C)c(N(C)C)c1**

{"ion_formed": "CSc1ccc(C(C)C)c([NH+](C)C)c1", "atom": "N", "proton_affinity_kj_per_mol": 965.9}
{"ion_formed": "C[SH+]c1ccc(C(C)C)c(N(C)C)c1", "atom": "S", "proton_affinity_kj_per_mol": 867.8}

**CSc1ccc(C(N)=O)c(O)c1**

{"ion_formed": "CSc1ccc(C(N)=[OH+])c(O)c1", "atom": "O", "proton_affinity_kj_per_mol": 906.4}
{"ion_formed": "C[SH+]c1ccc(C(N)=O)c(O)c1", "atom": "S", "proton_affinity_kj_per_mol": 829.5}

**CSc1ccc(C(N)=O)cc1O**

{"ion_formed": "CSc1ccc(C(N)=[OH+])cc1O", "atom": "O", "proton_affinity_kj_per_mol": 900.8}
{"ion_formed": "C[SH+]c1ccc(C(N)=O)cc1O", "atom": "S", "proton_affinity_kj_per_mol": 841.7}
{"ion_formed": "CSc1ccc(C(N)=O)cc1[OH2+]", "atom": "O", "proton_affinity_kj_per_mol": 777.1}